Computed electron affinities of radicals (gas phase, 298.15 K, machine-learned potential, ±0.5 kcal/mol)

radical: anion, electron affinity (kcal/mol)
- [NH]N1CCN(N)CC1: [NH-]N1CCN(N)CC1, 6.6
- [NH]c1ccccc1Br: [NH-]c1ccccc1Br, 43.9
- [O]N=COc1nnsn1: [O-]N=COc1nnsn1, 50.6
- N#C[CH]CC(=N)O: N#C[CH-]CC(=N)O, 51.2
- [CH2]C(=O)OC#CCC=C: C=CCC#COC([CH2-])=O, 54.4
- O=C[CH]CCB(O)O: O=C[CH-]CCB(O)O, 61.5
- [O]B(O)CCCC=O: O=CCCCB([O-])O, 73.0
- N#CCCC(=N)[O]: N#CCCC(=N)[O-], 79.3